Calculated conformers (isolated molecules, atoms numbered as in the SMILES, hydrogens last, ±0.4 kJ/mol):

**O=C1N[C@H](B(O)O)[C@H]1C(F)(F)F**

conformer	shape	energy above the lowest (kJ/mol)
1	N3-C4-B5-O6 169°; C4-B5-O6-H15 177°; C4-B5-O7-H16 2°; C4-C8-C9-F10 -68°	0.0
2	N3-C4-B5-O6 14°; C4-B5-O6-H15 -180°; C4-B5-O7-H16 -178°; C4-C8-C9-F10 -69°	13.7
3	N3-C4-B5-O6 6°; C4-B5-O6-H15 -179°; C4-B5-O7-H16 -180°; C4-C8-C9-F10 50°	13.7

**OCCCc1cccc([SiH3])c1**

conformer	shape	energy above the lowest (kJ/mol)
1	H12-O1-C2-C3 -180°; O1-C2-C3-C4 60°; C2-C3-C4-C5 60°; C3-C4-C5-C6 78°	0.0
2	H12-O1-C2-C3 -180°; O1-C2-C3-C4 -60°; C2-C3-C4-C5 -60°; C3-C4-C5-C6 100°	0.3
3	H12-O1-C2-C3 66°; O1-C2-C3-C4 58°; C2-C3-C4-C5 62°; C3-C4-C5-C6 -95°	1.4
4	H12-O1-C2-C3 -67°; O1-C2-C3-C4 -57°; C2-C3-C4-C5 -62°; C3-C4-C5-C6 95°	1.4
5	H12-O1-C2-C3 -178°; O1-C2-C3-C4 62°; C2-C3-C4-C5 -180°; C3-C4-C5-C6 86°	3.0

**CNc1nc(Cl)cc(C(=O)O)c1Br**

conformer	shape	energy above the lowest (kJ/mol)
1	C1-N2-C3-N4 -1°; C7-C8-C9-O10 -149°; C8-C9-O11-H19 -178°	0.0
2	C1-N2-C3-N4 0°; C7-C8-C9-O10 -44°; C8-C9-O11-H19 -179°	2.9
3	C1-N2-C3-N4 4°; C7-C8-C9-O10 -37°; C8-C9-O11-H19 7°	15.3
4	C1-N2-C3-N4 139°; C7-C8-C9-O10 -139°; C8-C9-O11-H19 -177°	27.8
5	C1-N2-C3-N4 138°; C7-C8-C9-O10 48°; C8-C9-O11-H19 179°	29.0

**C=CCc1cc(C(F)F)on1**

conformer	shape	energy above the lowest (kJ/mol)
1	C1-C2-C3-C4 -116°; C2-C3-C4-C5 56°; C5-C6-C7-F8 107°	0.0
2	C1-C2-C3-C4 -10°; C2-C3-C4-C5 -67°; C5-C6-C7-F8 104°	1.5
3	C1-C2-C3-C4 -119°; C2-C3-C4-C5 -59°; C5-C6-C7-F8 12°	3.3

**CC(=O)Nc1ccc([C@H](C)C2CCCCCC2)nn1**

conformer	shape	energy above the lowest (kJ/mol)
1	C1-C2-N4-C5 -177°; C2-N4-C5-C6 0°; C7-C8-C9-C10 41°; C8-C9-C11-C12 72°	0.0
2	C1-C2-N4-C5 178°; C2-N4-C5-C6 0°; C7-C8-C9-C10 59°; C8-C9-C11-C12 -50°	0.3
3	C1-C2-N4-C5 -178°; C2-N4-C5-C6 2°; C7-C8-C9-C10 23°; C8-C9-C11-C12 57°	0.5
4	C1-C2-N4-C5 179°; C2-N4-C5-C6 0°; C7-C8-C9-C10 21°; C8-C9-C11-C12 -173°	0.6
5	C1-C2-N4-C5 -178°; C2-N4-C5-C6 0°; C7-C8-C9-C10 36°; C8-C9-C11-C12 54°	1.4

**O=C(O)/C=C/[C@H]1CO1**

conformer	shape	energy above the lowest (kJ/mol)
1	O1-C2-O3-H9 0°; O1-C2-C4-C5 0°; C4-C5-C6-C7 -69°	0.0
2	O1-C2-O3-H9 0°; O1-C2-C4-C5 180°; C4-C5-C6-C7 148°	0.6
3	O1-C2-O3-H9 0°; O1-C2-C4-C5 -179°; C4-C5-C6-C7 -68°	1.9
4	O1-C2-O3-H9 179°; O1-C2-C4-C5 -2°; C4-C5-C6-C7 -69°	20.5
5	O1-C2-O3-H9 -171°; O1-C2-C4-C5 -154°; C4-C5-C6-C7 -66°	28.0